## Computed tautomeric equilibria (isolated molecules, 298.15 K, ±2 kJ/mol)

tautomer A: tautomer B | ΔH (A to B) (kJ/mol) | ΔG (A to B) (kJ/mol)
- O=C(O)c1cc2ccc(O)cc2o1: O=C1C=Cc2cc(=C(O)O)oc2=C1 | 142 | 140
- O=C(O)c1cc2ccc(O)cc2o1: O=C1C=c2oc(C(=O)O)cc2=CC1 | 91 | 87
- O=C(O)c1cc2ccc(O)cc2o1: O=C1C=CC2=CC(C(=O)O)OC2=C1 | 86 | 85
- O=C(O)c1cc2ccc(O)cc2o1: O=C1C=Cc2cc(C(=O)O)oc2C1 | 56 | 54
- O=C(O)c1cc2ccc(S)cc2o1: O=C(O)C1C=C2C=CC(=S)C=C2O1 | 101 | 104
- O=C(O)c1cc2ccc(S)cc2o1: OC(O)=c1cc2c(o1)=CC(=S)C=C2 | 152 | 153
- O=C(O)c1cc2ccc(S)cc2o1: O=C(O)c1cc2c(o1)=CC(=S)CC=2 | 120 | 120
- O=C(O)c1cc2ccc(S)cc2o1: O=C(O)c1cc2c(o1)CC(=S)C=C2 | 86 | 87